Computed electron affinities of radicals (isolated molecules, 298.15 K, machine-learned potential, ±1.9 kJ/mol):

| radical | anion | electron affinity (kJ/mol) |
| --- | --- | --- |
| [CH2]S(=O)C(=O)CC=O | [CH2-]S(=O)C(=O)CC=O | 237 |
| CN(C)C(=O)[CH]C(N)=O | CN(C)C(=O)[CH-]C(N)=O | 240 |
| [CH2]S(=O)C(=O)CC(=O)O | [CH2-]S(=O)C(=O)CC(=O)O | 275 |
| CSC(=O)[CH]C(N)=O | CSC(=O)[CH-]C(N)=O | 280 |
| COC(=O)[CH]C(=O)S | COC(=O)[CH-]C(=O)S | 304 |
| COC(=O)CC(=O)[S] | COC(=O)CC(=O)[S-] | 305 |
| CN(C)C(=O)CC([NH])=O | CN(C)C(=O)CC([NH-])=O | 305 |
| CSC(=O)CC([NH])=O | CSC(=O)CC([NH-])=O | 310 |
| NC(=O)C(=O)[CH]C=O | NC(=O)C(=O)[CH-]C=O | 317 |
| CP(C)C(=O)[CH]C(=O)O | CP(C)C(=O)[CH-]C(=O)O | 332 |
| CS(=O)C(=O)[CH]C=O | CS(=O)C(=O)[CH-]C=O | 349 |
| [NH]C(=O)C(=O)CC=O | [NH-]C(=O)C(=O)CC=O | 353 |
| N#CC(=O)CC(=O)[S] | N#CC(=O)CC(=O)[S-] | 354 |
| N#CC(=O)[CH]C(=O)S | N#CC(=O)[CH-]C(=O)S | 377 |
| CP(C)C(=O)CC([O])=O | CP(C)C(=O)CC(=O)[O-] | 378 |
| CS(=O)C(=O)[CH]C(=O)O | CS(=O)C(=O)[CH-]C(=O)O | 380 |
| CS(=O)C(=O)CC([O])=O | CS(=O)C(=O)CC(=O)[O-] | 404 |